Geometry (calculated, gas phase, Å, at the energy minimum):

NC[C@@H]1CC[C@@H]1C(F)(F)F, C6H10F3N:

20
NC[C@@H]1CC[C@@H]1C(F)(F)F
C -0.8338 -1.3025 0.8026
C 0.5451 -1.2057 1.4926
C 0.9271 1.2323 0.9326
H 0.1700 -1.4235 -1.1215
H -1.4150 1.1211 -0.6450
C -1.0419 0.3085 -1.2771
H 0.5705 -0.8738 2.5273
C -0.2138 -0.6525 -0.4532
H -1.2636 -2.2936 0.6815
F -0.2368 1.5363 1.5269
H -1.5648 -0.6478 1.2735
F 1.8907 1.4563 1.8367
H -1.9145 -0.2398 -1.6369
N -0.2894 0.7687 -2.4436
H 1.9744 -0.3036 -0.0085
H 1.1174 -2.1250 1.3987
C 0.9838 -0.1766 0.4227
F 1.1046 2.1322 -0.0517
H -0.9062 1.2327 -3.0961
H 0.3963 1.4562 -2.1614

Rotational constants (GHz): 1.706, 1.258, 0.894

C#Cc1cc(NS(=O)(=O)c2cnnc3c2OCC3)cc(Br)c1F, C14H9BrFN3O3S:

32
C#Cc1cc(NS(=O)(=O)c2cnnc3c2OCC3)cc(Br)c1F
C -0.7063 -0.1237 -2.3225
C -1.8823 -0.2888 -0.2204
C 0.8863 1.0170 1.5030
Br -3.0451 -2.6641 0.8083
H -0.8158 1.2692 4.0404
O 0.4376 3.7281 -0.2440
H -0.1714 0.4647 -3.0515
C -1.6208 -2.2318 -1.6052
N 2.7866 -0.3793 1.9520
C -0.4557 0.5941 3.2724
N 3.2935 -0.0619 0.7433
H 3.0747 0.9687 -1.0061
C 2.6224 0.7645 -0.0461
C 0.8971 -0.0570 3.5917
O -0.2688 1.4003 2.0615
C -0.0012 -2.6356 -4.7346
C 1.3929 1.3651 0.2765
H 0.3711 -3.0964 -5.6158
C -1.1820 0.4659 -1.1576
C -2.1086 -1.6376 -0.4527
H 1.4149 0.4546 4.4017
S 0.5649 2.4442 -0.8404
C -0.9133 -1.4864 -2.5495
H -2.2476 0.1681 0.6883
N -0.9685 1.8472 -0.9031
C -0.4233 -2.1145 -3.7327
H -1.2194 -0.1473 3.0416
F -1.8286 -3.5254 -1.8219
H -1.4951 2.2081 -0.1177
C 1.6338 0.1405 2.2973
H 0.7982 -1.1071 3.8523
O 1.1799 2.2566 -2.1085

Rotational constants (GHz): 0.257, 0.165, 0.130